**Computed geometry (gas phase, Å, at the energy minimum)**

44
C14H22ClNO5S
C 2.82 0.52 -0.40
H -0.48 0.79 -3.63
C 0.60 -0.57 0.02
H -4.30 -1.52 0.66
C -2.58 -1.61 1.98
C 1.32 0.64 -0.64
C -0.42 0.49 2.10
C -1.54 0.33 -1.85
H 0.99 1.57 -0.18
H 3.01 1.08 -2.99
H 0.36 -1.30 -0.75
N -0.67 2.50 -2.52
H -0.02 -0.19 2.85
O -0.05 3.19 -1.73
O 3.57 -0.17 -1.03
H -2.72 -2.61 3.89
H 1.20 -0.35 -2.52
H 4.72 1.83 1.83
S -1.77 0.89 -0.15
H -1.33 0.94 2.49
H -2.46 0.58 -2.37
H 2.15 2.53 -2.44
C 4.58 1.16 0.99
C -0.68 -0.24 0.79
C -3.88 -2.17 1.43
H -4.62 -2.28 2.23
O 3.19 1.30 0.63
C 1.05 0.67 -2.16
O -1.43 -2.38 0.05
C -0.38 1.02 -2.57
H -3.71 -3.15 0.98
H 0.31 1.28 1.94
O -1.56 2.89 -3.25
H 5.21 1.44 0.15
C -1.55 -1.50 0.88
H -1.42 -0.75 -1.87
C 2.04 1.56 -2.93
C -2.01 -2.52 3.07
Cl 1.65 -1.51 1.14
H 1.68 1.74 -3.94
H -2.76 -0.62 2.40
H -1.83 -3.52 2.66
H 4.79 0.14 1.27
H -1.07 -2.15 3.48
SMILES: COC(=O)[C@H]1[C@H](C)[C@H]([N+](=O)[O-])CS[C@@](C)(C(=O)C(C)C)[C@@H]1Cl